**Calculated conformers of C=C[C@H](O/C=C\[SiH3])B(O)O (isolated molecules, atoms numbered as in the SMILES, hydrogens last, machine-learned potential, ±0.004 eV)**

{"conformer": "1", "shape": "C1-C2-C3-O4 -129°; C2-C3-O4-C5 66°; C3-O4-C5-C6 175°; C2-C3-B8-O9 118°; C3-B8-O9-H20 1°", "delta_e_ev": 0.000}
{"conformer": "2", "shape": "C1-C2-C3-O4 -142°; C2-C3-O4-C5 162°; C3-O4-C5-C6 177°; C2-C3-B8-O9 -31°; C3-B8-O9-H20 6°", "delta_e_ev": 0.175}
{"conformer": "3", "shape": "C1-C2-C3-O4 -133°; C2-C3-O4-C5 67°; C3-O4-C5-C6 177°; C2-C3-B8-O9 80°; C3-B8-O9-H20 -179°", "delta_e_ev": 0.287}
{"conformer": "4", "shape": "C1-C2-C3-O4 -135°; C2-C3-O4-C5 177°; C3-O4-C5-C6 176°; C2-C3-B8-O9 88°; C3-B8-O9-H20 -179°", "delta_e_ev": 0.331}
{"conformer": "5", "shape": "C1-C2-C3-O4 -135°; C2-C3-O4-C5 175°; C3-O4-C5-C6 171°; C2-C3-B8-O9 -92°; C3-B8-O9-H20 175°", "delta_e_ev": 0.332}